**Calculated reaction enthalpies from bond strengths (gas phase, 298.15 K, bond dissociation enthalpies in kJ/mol, machine-learned potential, ±2 kJ/mol)**

C=CCOC=COC(F)(F)F + hydrogen sulfide, S → FC(F)(F)OC=COCS + ethylene, C=C
Broken: C-C in C=CCOC=COC(F)(F)F 412, S-H in hydrogen sulfide, S 380
Formed: C-S in FC(F)(F)OC=COCS 305, C-H in ethylene, C=C 462
ΔH = 792 - 767 = 25 kJ/mol